Conformers (calculated, isolated molecules, atoms numbered as in the SMILES, hydrogens last, machine-learned potential, ±0.4 kJ/mol)

C[C@H]1CN(/C=N/O)[C@@]1(N[C@@H]1COCS1)S(=O)(=O)Nc1nnon1

conformer	shape	ΔE (kJ/mol)
1	C3-N4-C5-N6 151°; C5-N6-O7-H31 -174°; N4-C8-N9-C10 -150°; C8-N9-C10-C11 -165°; N4-C8-S15-O16 167°; hydrogen bond N18-H···N6 1.89 Å	0.0
2	C3-N4-C5-N6 16°; C5-N6-O7-H31 -179°; N4-C8-N9-C10 -169°; C8-N9-C10-C11 180°; N4-C8-S15-O16 47°	6.4
3	C3-N4-C5-N6 159°; C5-N6-O7-H31 152°; N4-C8-N9-C10 -150°; C8-N9-C10-C11 -163°; N4-C8-S15-O16 34°; hydrogen bond N18-H···N6 2.24 Å	14.3
4	C3-N4-C5-N6 -165°; C5-N6-O7-H31 173°; N4-C8-N9-C10 -176°; C8-N9-C10-C11 -175°; N4-C8-S15-O16 48°; hydrogen bond N9-H···N6 2.20 Å	14.4
5	C3-N4-C5-N6 -16°; C5-N6-O7-H31 -177°; N4-C8-N9-C10 31°; C8-N9-C10-C11 -77°; N4-C8-S15-O16 34°	24.8

C[C@H]1CN(/C=N\O)[C@]1(N[C@H]1COCS1)S(=O)(=O)Nc1nnon1

conformer	shape	ΔE (kJ/mol)
1	C3-N4-C5-N6 37°; C5-N6-O7-H31 180°; N4-C8-N9-C10 30°; C8-N9-C10-C11 166°; N4-C8-S15-O16 82°	0.0
2	C3-N4-C5-N6 16°; C5-N6-O7-H31 -177°; N4-C8-N9-C10 -26°; C8-N9-C10-C11 165°; N4-C8-S15-O16 167°; hydrogen bond N9-H···O16 2.22 Å	3.8
3	C3-N4-C5-N6 180°; C5-N6-O7-H31 170°; N4-C8-N9-C10 -176°; C8-N9-C10-C11 -45°; N4-C8-S15-O16 -165°; hydrogen bond N9-H···O7 1.95 Å	6.8
4	C3-N4-C5-N6 -33°; C5-N6-O7-H31 -179°; N4-C8-N9-C10 177°; C8-N9-C10-C11 102°; N4-C8-S15-O16 72°	7.9

C[C@H]1CN(/C=N/O)CC[C@H]1CO

conformer	shape	ΔE (kJ/mol)
1	C3-N4-C5-N6 9°; C5-N6-O7-H20 177°; C9-C10-C11-O12 180°; C10-C11-O12-H28 179°	0.0
2	C3-N4-C5-N6 -147°; C5-N6-O7-H20 -178°; C9-C10-C11-O12 -178°; C10-C11-O12-H28 -70°	1.0
3	C3-N4-C5-N6 8°; C5-N6-O7-H20 177°; C9-C10-C11-O12 -178°; C10-C11-O12-H28 -68°	1.3
4	C3-N4-C5-N6 -8°; C5-N6-O7-H20 -178°; C9-C10-C11-O12 -55°; C10-C11-O12-H28 -174°	3.8
5	C3-N4-C5-N6 147°; C5-N6-O7-H20 178°; C9-C10-C11-O12 -58°; C10-C11-O12-H28 -177°	4.7

C[C@H]1CN(/C=N/O)CC[C@@H]1CO

conformer	shape	ΔE (kJ/mol)
1	C3-N4-C5-N6 -8°; C5-N6-O7-H20 -177°; C9-C10-C11-O12 57°; C10-C11-O12-H28 176°	0.0
2	C3-N4-C5-N6 -8°; C5-N6-O7-H20 -177°; C9-C10-C11-O12 -67°; C10-C11-O12-H28 177°	0.0
3	C3-N4-C5-N6 146°; C5-N6-O7-H20 177°; C9-C10-C11-O12 58°; C10-C11-O12-H28 178°	0.8
4	C3-N4-C5-N6 -8°; C5-N6-O7-H20 -177°; C9-C10-C11-O12 -64°; C10-C11-O12-H28 -69°	1.1
5	C3-N4-C5-N6 -149°; C5-N6-O7-H20 -179°; C9-C10-C11-O12 59°; C10-C11-O12-H28 178°	2.5

C[C@H]1CN(/C=N\O)CC[C@H]1CO

conformer	shape	ΔE (kJ/mol)
1	C3-N4-C5-N6 -20°; C5-N6-O7-H20 -179°; C9-C10-C11-O12 -178°; C10-C11-O12-H28 -179°	0.0
2	C3-N4-C5-N6 39°; C5-N6-O7-H20 178°; C9-C10-C11-O12 -177°; C10-C11-O12-H28 -67°	1.6
3	C3-N4-C5-N6 178°; C5-N6-O7-H20 -177°; C9-C10-C11-O12 -66°; C10-C11-O12-H28 174°	2.2
4	C3-N4-C5-N6 178°; C5-N6-O7-H20 -176°; C9-C10-C11-O12 -177°; C10-C11-O12-H28 -71°	2.2
5	C3-N4-C5-N6 -21°; C5-N6-O7-H20 -180°; C9-C10-C11-O12 54°; C10-C11-O12-H28 -70°	7.9

C[C@H]1CN(/C=N\O)CC[C@@H]1CO

conformer	shape	ΔE (kJ/mol)
1	C3-N4-C5-N6 15°; C5-N6-O7-H20 -179°; C9-C10-C11-O12 58°; C10-C11-O12-H28 178°	0.0
2	C3-N4-C5-N6 -158°; C5-N6-O7-H20 -180°; C9-C10-C11-O12 -70°; C10-C11-O12-H28 66°	0.3
3	C3-N4-C5-N6 -41°; C5-N6-O7-H20 -177°; C9-C10-C11-O12 57°; C10-C11-O12-H28 177°	1.3
4	C3-N4-C5-N6 -42°; C5-N6-O7-H20 -177°; C9-C10-C11-O12 -70°; C10-C11-O12-H28 67°	2.8
5	C3-N4-C5-N6 -162°; C5-N6-O7-H20 179°; C9-C10-C11-O12 57°; C10-C11-O12-H28 70°	3.3